Computed positions (Å) and forces (eV/Å, ±0.009), one bond to hydrogen stretched or pressed. Atoms in the order of the SMILES, hydrogens last

molecule	bond	relaxed length (Å)	length (Å)	force on H, away from its neighbour (eV/Å)	energy above the relaxed shape (eV)
COC(=O)/C=C/C=C/C=C\c1ccc(N)cc1	C8–H24	1.083	0.996	3.866	0.154
COC[C@H]1CCC=C[C@H]1CC#N	C3–H16	1.097	1.206	-2.483	0.151
C=CO[C@H](/C=C\c1ccc(C#N)cc1)CC#N	C13–H26	1.079	0.950	6.757	0.386

COC(=O)/C=C/C=C/C=C\c1ccc(N)cc1

32
positions, forces
C -4.761 5.113 0.560 0.023 0.025 0.010
O -3.993 4.212 1.363 -0.007 -0.010 -0.022
C -3.206 3.378 0.657 0.019 -0.001 0.047
O -3.146 3.386 -0.549 -0.009 0.003 -0.037
C -2.452 2.484 1.551 -0.035 0.023 0.006
C -1.631 1.552 1.040 0.049 -0.037 -0.015
C -0.852 0.635 1.832 -0.027 0.020 0.153
C -0.041 -0.294 1.282 -0.186 0.204 3.643
C 0.719 -1.243 2.060 -0.020 0.013 0.097
C 1.604 -2.143 1.582 0.012 -0.026 0.009
C 2.067 -2.290 0.200 0.000 -0.022 -0.010
C 2.312 -3.569 -0.313 0.006 0.010 -0.013
C 2.732 -3.759 -1.619 0.001 0.034 0.009
C 2.942 -2.664 -2.461 -0.004 0.011 0.002
N 3.418 -2.846 -3.759 -0.007 0.024 0.009
C 2.744 -1.380 -1.948 0.006 -0.028 0.015
C 2.315 -1.200 -0.641 -0.015 0.020 -0.013
H -5.378 4.563 -0.145 -0.008 -0.012 -0.004
H -4.103 5.782 0.009 -0.009 -0.016 0.002
H -5.376 5.672 1.256 -0.004 0.007 0.006
H -2.591 2.608 2.616 0.005 -0.002 0.002
H -1.548 1.488 -0.039 -0.008 0.005 -0.014
H -0.928 0.709 2.913 -0.011 0.008 -0.024
H 0.014 -0.349 0.289 0.228 -0.212 -3.853
H 0.517 -1.253 3.125 0.015 -0.012 0.013
H 2.011 -2.860 2.288 -0.011 0.016 -0.015
H 2.155 -4.431 0.322 -0.004 -0.005 0.007
H 2.907 -4.759 -1.992 -0.002 -0.019 -0.004
H 3.209 -2.089 -4.389 0.005 -0.018 0.010
H 3.187 -3.737 -4.166 0.006 -0.005 -0.004
H 2.944 -0.519 -2.572 -0.004 0.008 -0.010
H 2.201 -0.195 -0.260 -0.005 -0.004 -0.001

COC[C@H]1CCC=C[C@H]1CC#N

27
positions, forces
C -3.177 -0.580 -0.760 -0.033 0.013 -0.002
O -1.943 -0.086 -0.285 0.129 -0.093 -0.153
C -0.959 -0.103 -1.297 0.032 -1.981 -0.799
C 0.377 0.317 -0.716 0.036 -0.109 -0.039
C 0.273 1.633 0.049 -0.042 0.018 0.000
C 1.657 2.181 0.367 0.008 0.003 0.001
C 2.559 1.111 0.904 -0.006 -0.027 0.007
C 2.289 -0.193 0.811 0.013 0.030 0.003
C 1.070 -0.760 0.136 0.000 0.000 -0.024
C 0.178 -1.428 1.206 -0.006 0.001 -0.015
C -0.711 -2.451 0.655 0.014 0.012 0.017
N -1.372 -3.286 0.205 -0.014 -0.020 -0.004
H -3.880 -0.546 0.066 -0.006 0.013 0.015
H -3.075 -1.613 -1.102 0.016 0.002 0.005
H -3.552 0.039 -1.581 0.009 -0.008 -0.005
H -0.888 -1.205 -1.783 -0.138 2.280 0.975
H -1.246 0.596 -2.095 0.002 -0.122 -0.017
H 1.038 0.487 -1.574 -0.009 -0.004 0.007
H -0.300 2.356 -0.536 0.005 -0.010 0.010
H -0.284 1.473 0.973 -0.002 -0.001 0.006
H 2.107 2.610 -0.534 0.006 0.007 -0.010
H 1.590 2.998 1.088 -0.007 -0.006 -0.004
H 3.477 1.423 1.388 -0.006 0.000 -0.003
H 2.980 -0.910 1.239 0.008 -0.010 0.006
H 1.404 -1.557 -0.537 -0.013 0.012 0.008
H -0.422 -0.685 1.727 -0.001 0.000 0.002
H 0.816 -1.919 1.942 0.004 -0.003 0.014

C=CO[C@H](/C=C\c1ccc(C#N)cc1)CC#N

29
positions, forces
C -1.429 -1.665 1.649 -0.025 -0.014 0.019
C -1.668 -0.769 2.606 0.018 -0.017 -0.028
O -1.238 0.520 2.676 -0.006 0.016 0.009
C -0.472 1.004 1.581 0.014 0.016 0.014
C 0.952 0.552 1.713 -0.007 -0.006 -0.011
C 1.706 -0.032 0.775 0.013 -0.009 0.016
C 1.312 -0.349 -0.606 0.001 0.026 -0.004
C 1.686 -1.587 -1.143 0.003 0.022 0.035
C 1.317 -1.950 -2.426 0.008 -0.049 -0.044
C 0.574 -1.064 -3.209 0.035 0.003 0.103
C 0.191 -1.432 -4.540 -0.018 -0.016 -0.076
N -0.115 -1.733 -5.617 0.018 0.020 0.068
C 0.216 0.186 -2.701 3.408 -4.222 3.738
C 0.588 0.536 -1.411 0.037 -0.094 0.029
C -0.565 2.526 1.670 -0.013 -0.021 -0.005
C -1.933 2.996 1.455 0.029 -0.008 0.008
N -3.012 3.357 1.258 -0.028 0.012 -0.010
H -1.877 -2.641 1.748 0.011 0.013 0.004
H -0.818 -1.476 0.781 0.007 0.005 -0.013
H -2.274 -0.999 3.469 -0.008 0.000 0.013
H -0.920 0.661 0.648 -0.002 -0.006 -0.006
H 1.370 0.688 2.705 -0.002 -0.001 -0.004
H 2.696 -0.365 1.065 -0.010 0.001 -0.001
H 2.261 -2.274 -0.536 -0.003 0.003 -0.007
H 1.600 -2.911 -2.830 0.000 0.001 0.006
H -0.276 0.792 -3.243 -3.492 4.320 -3.847
H 0.336 1.520 -1.040 0.002 -0.005 -0.009
H -0.227 2.846 2.655 0.004 0.006 0.007
H 0.087 2.982 0.926 0.003 0.003 -0.003